# Bonds broken and formed (computed, gas phase, 298.15 K, bond dissociation enthalpies in kJ/mol, ±2 kJ/mol)

COC(O)C(=O)OCF + N (ammonia) → CN (methylamine) + O=C(OCF)C(O)O; broken C-O in COC(O)C(=O)OCF 358.5, N-H in N (ammonia) 448.6; formed C-N in CN (methylamine) 352.4, O-H in O=C(OCF)C(O)O 449.2; ΔH 807.1 - 801.6 = 5.5 kJ/mol